Enthalpies of homolysis of C=C(COC=CC(F)(F)F)B(O)O, computed (gas phase, 298.15 K, ±0.6 kcal/mol)

bond: radicals formed; enthalpy of homolysis (kcal/mol)
- C-C: C=[C]B(O)O + [CH2]OC=CC(F)(F)F; 93.1
- C-O: [CH2]C(=C)B(O)O + [O]C=CC(F)(F)F; 57.4
- C-O: C=C(C[O])B(O)O + [CH]=CC(F)(F)F; 101.6
- C-C: [CH]=COCC(=C)B(O)O + F[C](F)F; 110.5
- C-F: C=C(COC=C[C](F)F)B(O)O + fluorine atom ([F]); 117.6
- C-B: C=[C]COC=CC(F)(F)F + O[B]O; 114.8
- B-O: C=C([B]O)COC=CC(F)(F)F + hydroxyl radical ([OH]); 151.7
- C-H: [CH]=C(COC=CC(F)(F)F)B(O)O + hydrogen atom ([H]); 109.6
- C-H: C=C([CH]OC=CC(F)(F)F)B(O)O + hydrogen atom ([H]); 84.0
- C-H: C=C(CO[C]=CC(F)(F)F)B(O)O + hydrogen atom ([H]); 110.6
- C-H: C=C(COC=[C]C(F)(F)F)B(O)O + hydrogen atom ([H]); 115.6
- O-H: C=C(COC=CC(F)(F)F)B([O])O + hydrogen atom ([H]); 117.5